Calculated bond strengths (isolated molecules, 298.15 K, from a machine-learned potential, ±0.5 kcal/mol):

CC(=O)OC1CC(O)CCC1=O:

bond: radicals formed; bond dissociation enthalpy (kcal/mol)
C-C: methyl radical, [CH3] + O=[C]OC1CC(O)CCC1=O; 95.2
C-O: acetyl radical, C[C]=O + [O]C1CC(O)CCC1=O; 97.3
C-O: CC([O])=O + O=C1[CH]CC(O)CC1; 81.2
C-O: CC(=O)OC1C[CH]CCC1=O + hydroxyl radical, [OH]; 95.6
C-H: [CH2]C(=O)OC1CC(O)CCC1=O + hydrogen atom, [H]; 98.8
C-H: CC(=O)O[C]1CC(O)CCC1=O + hydrogen atom, [H]; 90.4
C-H: CC(=O)OC1[CH]C(O)CCC1=O + hydrogen atom, [H]; 100.1
C-H: CC(=O)OC1C[C](O)CCC1=O + hydrogen atom, [H]; 94.8
O-H: CC(=O)OC1CC([O])CCC1=O + hydrogen atom, [H]; 107.0
C-H: CC(=O)OC1CC(O)[CH]CC1=O + hydrogen atom, [H]; 99.5
C-H: CC(=O)OC1CC(O)C[CH]C1=O + hydrogen atom, [H]; 93.5

CCCc1ccc(C#N)cc1:

C-C: methyl radical, [CH3] + [CH2]Cc1ccc(C#N)cc1; 90.2
C-C: ethyl radical, [CH2]C + [CH2]c1ccc(C#N)cc1; 76.5
C-C: [CH2]CC + N#Cc1cc[c]cc1; 103.8
C-C: CCCc1cc[c]cc1 + [C]#N; 134.5
C-H: [CH2]CCc1ccc(C#N)cc1 + hydrogen atom, [H]; 101.6
C-H: C[CH]Cc1ccc(C#N)cc1 + hydrogen atom, [H]; 99.1
C-H: CC[CH]c1ccc(C#N)cc1 + hydrogen atom, [H]; 87.5
C-H: CCCc1[c]cc(C#N)cc1 + hydrogen atom, [H]; 113.2
C-H: CCCc1c[c]c(C#N)cc1 + hydrogen atom, [H]; 114.3

N#Cc1cccc(S)c1:

C-C: [C]#N + Sc1c[c]ccc1; 133.0
C-S: N#Cc1c[c]ccc1 + sulfanyl radical, [SH]; 87.8
C-H: N#Cc1[c]ccc(S)c1 + hydrogen atom, [H]; 115.3
C-H: N#Cc1c[c]cc(S)c1 + hydrogen atom, [H]; 113.5
C-H: N#Cc1cc[c]c(S)c1 + hydrogen atom, [H]; 113.3
S-H: N#Cc1cccc([S])c1 + hydrogen atom, [H]; 81.8
C-H: N#Cc1[c]c(S)ccc1 + hydrogen atom, [H]; 114.6

N#CCOc1cccc(C(F)(F)F)c1:

C-C: [C]#N + [CH2]Oc1cccc(C(F)(F)F)c1; 112.7
C-O: [CH2]C#N + [O]c1cccc(C(F)(F)F)c1; 55.7
C-O: N#CC[O] + FC(F)(F)c1c[c]ccc1; 102.3
C-C: N#CCOc1c[c]ccc1 + F[C](F)F; 110.0
C-F: N#CCOc1cccc([C](F)F)c1 + fluorine atom, [F]; 118.7
C-H: N#C[CH]Oc1cccc(C(F)(F)F)c1 + hydrogen atom, [H]; 89.2
C-H: N#CCOc1[c]ccc(C(F)(F)F)c1 + hydrogen atom, [H]; 113.0
C-H: N#CCOc1c[c]cc(C(F)(F)F)c1 + hydrogen atom, [H]; 113.5
C-H: N#CCOc1cc[c]c(C(F)(F)F)c1 + hydrogen atom, [H]; 115.2
C-H: N#CCOc1[c]c(C(F)(F)F)ccc1 + hydrogen atom, [H]; 114.1

CC(N)CBr:

C-C: methyl radical, [CH3] + N[CH]CBr; 78.0
C-N: C[CH]CBr + amino radical, [NH2]; 83.7
C-C: C[CH]N + [CH2]Br; 84.1
C-Br: [CH2]C(C)N + bromine atom, [Br]; 72.8
C-H: [CH2]C(N)CBr + hydrogen atom, [H]; 102.5
C-H: C[C](N)CBr + hydrogen atom, [H]; 84.1
N-H: CC([NH])CBr + hydrogen atom, [H]; 101.6
C-H: CC(N)[CH]Br + hydrogen atom, [H]; 99.6

NCOC(=O)c1cccc(O)c1:

C-N: amino radical, [NH2] + [CH2]OC(=O)c1cccc(O)c1; 90.4
C-O: [CH2]N + [O]C(=O)c1cccc(O)c1; 87.5
C-O: NC[O] + O=[C]c1cccc(O)c1; 99.8
C-C: NCO[C]=O + Oc1c[c]ccc1; 106.5
C-O: NCOC(=O)c1c[c]ccc1 + hydroxyl radical, [OH]; 110.5
N-H: [NH]COC(=O)c1cccc(O)c1 + hydrogen atom, [H]; 103.8
C-H: N[CH]OC(=O)c1cccc(O)c1 + hydrogen atom, [H]; 96.8
C-H: NCOC(=O)c1[c]ccc(O)c1 + hydrogen atom, [H]; 114.6
C-H: NCOC(=O)c1c[c]cc(O)c1 + hydrogen atom, [H]; 112.9
C-H: NCOC(=O)c1cc[c]c(O)c1 + hydrogen atom, [H]; 113.9
O-H: NCOC(=O)c1cccc([O])c1 + hydrogen atom, [H]; 88.0
C-H: NCOC(=O)c1[c]c(O)ccc1 + hydrogen atom, [H]; 114.6

C=CCSSCOC(F)(F)F:

C-C: vinyl radical, [CH]=C + [CH2]SSCOC(F)(F)F; 96.7
C-S: allyl radical, [CH2]C=C + FC(F)(F)OCS[S]; 48.8
S-S: C=CC[S] + FC(F)(F)OC[S]; 67.3
C-S: C=CCS[S] + [CH2]OC(F)(F)F; 58.6
C-O: [CH2]SSCC=C + [O]C(F)(F)F; 91.3
C-O: C=CCSSC[O] + F[C](F)F; 99.7
C-F: C=CCSSCO[C](F)F + fluorine atom, [F]; 128.2
C-H: [CH]=CCSSCOC(F)(F)F + hydrogen atom, [H]; 111.8
C-H: C=[C]CSSCOC(F)(F)F + hydrogen atom, [H]; 108.9
C-H: C=C[CH]SSCOC(F)(F)F + hydrogen atom, [H]; 84.3
C-H: C=CCSS[CH]OC(F)(F)F + hydrogen atom, [H]; 95.6

COC1CCN(C(C)C)C(=O)C1:

C-O: methyl radical, [CH3] + CC(C)N1CCC([O])CC1=O; 84.7
C-O: methoxy radical, C[O] + CC(C)N1CC[CH]CC1=O; 85.7
C-N: COC1CC[N]C(=O)C1 + isopropyl radical, C[CH]C; 91.1
C-C: C[CH]N1CCC(OC)CC1=O + methyl radical, [CH3]; 83.5
C-H: [CH2]OC1CCN(C(C)C)C(=O)C1 + hydrogen atom, [H]; 95.9
C-H: CO[C]1CCN(C(C)C)C(=O)C1 + hydrogen atom, [H]; 95.4
C-H: COC1[CH]CN(C(C)C)C(=O)C1 + hydrogen atom, [H]; 100.7
C-H: COC1C[CH]N(C(C)C)C(=O)C1 + hydrogen atom, [H]; 90.9
C-H: COC1CCN([C](C)C)C(=O)C1 + hydrogen atom, [H]; 96.0
C-H: [CH2]C(C)N1CCC(OC)CC1=O + hydrogen atom, [H]; 101.3
C-H: COC1[CH]C(=O)N(C(C)C)CC1 + hydrogen atom, [H]; 95.3